## Computed conformers (gas phase, atoms numbered as in the SMILES, hydrogens last, from a machine-learned potential, ±0.1 kcal/mol)

### CC(=O)c1ccncc1Cc1ccccc1

conformer,shape,energy above the lowest (kcal/mol)
1,C1-C2-C4-C5 -59°; C8-C9-C10-C11 119°; C9-C10-C11-C12 125°,0.00
2,C1-C2-C4-C5 -39°; C8-C9-C10-C11 111°; C9-C10-C11-C12 122°,0.39
3,C1-C2-C4-C5 32°; C8-C9-C10-C11 72°; C9-C10-C11-C12 70°,1.63
4,C1-C2-C4-C5 -20°; C8-C9-C10-C11 14°; C9-C10-C11-C12 79°,1.71
5,C1-C2-C4-C5 144°; C8-C9-C10-C11 114°; C9-C10-C11-C12 159°,2.08

### CC(=O)c1ccncc1F

conformer,shape,energy above the lowest (kcal/mol)
1,C1-C2-C4-C5 180°,0.00
2,C1-C2-C4-C5 -24°,2.97

### CC(=O)c1ccncc1N(C)C

conformer,shape,energy above the lowest (kcal/mol)
1,C1-C2-C4-C5 128°; C8-C9-N10-C11 120°,0.00
2,C1-C2-C4-C5 -135°; C8-C9-N10-C11 15°,0.11
3,C1-C2-C4-C5 -37°; C8-C9-N10-C11 -60°,2.92

### CC(=O)c1ccncc1O

conformer,shape,energy above the lowest (kcal/mol)
1,C1-C2-C4-C5 1°; C8-C9-O10-H17 180°; hydrogen bond O10-H···O3 1.73 Å,0.00
2,C1-C2-C4-C5 177°; C8-C9-O10-H17 0°,7.71

### CC(=O)c1cnccc1-c1ccccc1

conformer,shape,energy above the lowest (kcal/mol)
1,C1-C2-C4-C5 122°; C8-C9-C10-C11 131°,0.00
2,C1-C2-C4-C5 132°; C8-C9-C10-C11 130°,0.14

### CC(=O)c1cnccc1C(C)C

conformer,shape,energy above the lowest (kcal/mol)
1,C1-C2-C4-C5 24°; C8-C9-C10-C11 88°,0.00
2,C1-C2-C4-C5 131°; C8-C9-C10-C11 59°,2.45
3,C1-C2-C4-C5 -108°; C8-C9-C10-C11 93°,5.62